Geometry and vibrations of CO[C@@]12CCCS[C@]1(Cl)OCN2, C7H12ClNO2S, calculated (gas phase, Å, at the energy minimum)

Frequencies (harmonic, cm-1): 88, 115, 133, 162, 186, 216, 225, 271, 285, 322, 365, 380, 405, 438, 468, 509, 564, 650, 694, 732, 781, 844, 898, 910, 935, 947, 988, 1026, 1041, 1062, 1075, 1094, 1116, 1138, 1147, 1184, 1200, 1219, 1244, 1254, 1277, 1323, 1333, 1379, 1398, 1405, 1461, 1473, 1480, 1487, 1492, 1511, 1525, 1543, 3028, 3039, 3051, 3063, 3076, 3090, 3099, 3110, 3113, 3130, 3151, 3492
Zero-point energy: 122.7 kcal/mol
Entropy at 298.15 K (vibrations below 60 cm^-1 counted as 60): 437.2 J/(mol K)
Rotational constants (GHz): 0.852, 0.832, 0.651

24
CO[C@@]12CCCS[C@]1(Cl)OCN2 C7H12ClNO2S
C -2.3174 0.3536 -1.2738
O -1.5567 0.7588 -0.1456
C -0.5307 -0.0960 0.2253
C 0.4671 -0.3897 -0.8960
C 1.2809 0.8218 -1.3248
C 2.2112 1.2654 -0.2089
S 1.3041 1.8591 1.2370
C 0.2027 0.4671 1.4715
Cl -1.0170 1.0671 2.6781
O 0.8426 -0.6496 1.9728
C 0.0235 -1.8065 1.6474
N -1.0333 -1.3694 0.7575
H -1.7729 0.5167 -2.2052
H -2.6058 -0.6952 -1.2011
H -3.2057 0.9771 -1.2718
H -0.0933 -0.8111 -1.7290
H 1.1451 -1.1736 -0.5559
H 0.6196 1.6450 -1.6005
H 1.8753 0.5617 -2.2027
H 2.8792 0.4555 0.0860
H 2.8212 2.1164 -0.5102
H -0.3856 -2.2280 2.5624
H 0.6896 -2.5205 1.1684
H -1.8437 -1.1259 1.3188